Calculated bond strengths of c1cc(CNC2CCCOC2)co1 (isolated molecules, 298.15 K, ±2 kJ/mol)

| bond | radicals formed | bond dissociation enthalpy (kJ/mol) |
| --- | --- | --- |
| C-N | [CH2]c1ccoc1 + [NH]C1CCCOC1 | 298 |
| C-H | [CH](NC1CCCOC1)c1ccoc1 + [H] | 346 |
| C-N | [NH]Cc1ccoc1 + [CH]1CCCOC1 | 356 |
| C-H | c1cc(CN[C]2CCCOC2)co1 + [H] | 387 |
| N-H | c1cc(C[N]C2CCCOC2)co1 + [H] | 397 |
| C-H | [CH]1OCCCC1NCc1ccoc1 + [H] | 401 |
| C-H | [CH]1CCC(NCc2ccoc2)CO1 + [H] | 402 |
| C-H | [CH]1CCOCC1NCc1ccoc1 + [H] | 415 |
| C-H | [CH]1COCC(NCc2ccoc2)C1 + [H] | 420 |
| C-C | [c]1ccoc1 + [CH2]NC1CCCOC1 | 424 |
| C-H | [c]1cc(CNC2CCCOC2)co1 + [H] | 500 |
| C-H | [c]1occc1CNC1CCCOC1 + [H] | 501 |
| C-H | [c]1cocc1CNC1CCCOC1 + [H] | 502 |